## Calculated geometry of O=P(O)(O)O[P@@](=O)(O)OCc1ccccc1, C7H10O7P2 (gas phase, Å, at the energy minimum)

26
C7H10O7P2
O 1.7180 -2.3831 0.8436
P 2.0787 -0.9781 0.6907
O 1.4072 0.0715 1.6349
O 3.5998 -0.7106 0.9300
O 1.7787 -0.4420 -0.7746
P 1.1483 -1.2820 -2.0139
O 1.4235 -0.6112 -3.2646
O 1.6872 -2.7264 -1.8360
O -0.3735 -1.4242 -1.6254
C -1.2467 -0.2887 -1.7745
C -1.3553 0.4616 -0.4777
C -1.0843 1.8242 -0.4152
C -1.1855 2.5095 0.7934
C -1.5513 1.8318 1.9493
C -1.8196 0.4636 1.8959
C -1.7235 -0.2179 0.6871
H 0.4401 0.1082 1.5813
H 3.8599 0.2121 0.8634
H 1.6829 -2.9914 -0.8917
H -2.2083 -0.7052 -2.0660
H -0.8817 0.3518 -2.5763
H -0.7812 2.3490 -1.3116
H -0.9674 3.5671 0.8318
H -1.6236 2.3602 2.8889
H -2.1045 -0.0682 2.7927
H -1.9181 -1.2814 0.6447

Rotational constants (GHz): 0.643, 0.406, 0.306